Binding of pairs of molecules (computed, isolated molecules, best geometry found, against the relaxed molecules far apart, machine-learned potential, ±0.1 kcal/mol)

{"pair": "O=CBr with N", "interaction_energy_kcal_per_mol": -5.4, "closest_contact": "H···N 2.22 Å"}
{"pair": "OC[C@@H](Cl)Br with C=O", "interaction_energy_kcal_per_mol": -5.8, "closest_contact": "H···O 1.88 Å"}
{"pair": "CCC(C)(C)Cl with CCl", "interaction_energy_kcal_per_mol": -3.1, "closest_contact": "H···H 2.67 Å"}
{"pair": "S with CC(C)=O", "interaction_energy_kcal_per_mol": -3.6, "closest_contact": "H···O 2.18 Å"}
{"pair": "C[NH3+] with c1ccc2ccccc2c1", "interaction_energy_kcal_per_mol": -21.2, "closest_contact": "H···C 2.27 Å"}
{"pair": "C[C@@H](O)[C@@H](O)[SiH3] with O=c1cc[nH]c(=O)[nH]1", "interaction_energy_kcal_per_mol": -14.0, "closest_contact": "O···H 1.81 Å"}
{"pair": "CCCC with CSSC", "interaction_energy_kcal_per_mol": -3.0, "closest_contact": "H···H 2.40 Å"}
{"pair": "CCSSC with Fc1ccccc1", "interaction_energy_kcal_per_mol": -3.9, "closest_contact": "H···C 2.78 Å"}
{"pair": "C=C(O)CCO with CSC", "interaction_energy_kcal_per_mol": -4.6, "closest_contact": "H···H 2.39 Å"}
{"pair": "CC#C/C=C/S with Oc1ccccc1", "interaction_energy_kcal_per_mol": -7.0, "closest_contact": "C···H 2.28 Å"}
{"pair": "COCOCS with NC=O", "interaction_energy_kcal_per_mol": -5.3, "closest_contact": "O···H 1.97 Å"}
{"pair": "Fc1cncs1 with OC=O", "interaction_energy_kcal_per_mol": -11.8, "closest_contact": "N···H 1.78 Å"}